A relaxed molecule: computed positions (Å); atoms in the order of the SMILES, hydrogens last

CS[C@H]1CC[C@H](C2CC2)C1=O

Bonds of each atom but hydrogen, with their lengths:
C1: S2 1.800, H12 1.088, H13 1.087, H14 1.086
S2: C1 1.800, C3 1.819
C3: S2 1.819, C4 1.527, C10 1.520, H15 1.087
C4: C3 1.527, C5 1.537, H16 1.091, H17 1.088
C5: C4 1.537, C6 1.533, H18 1.090, H19 1.088
C6: C5 1.533, C7 1.511, C10 1.531, H20 1.091
C7: C6 1.511, C8 1.503, C9 1.497, H21 1.084
C8: C7 1.503, C9 1.506, H22 1.080, H23 1.079
C9: C7 1.497, C8 1.506, H24 1.079, H25 1.079
C10: C3 1.520, C6 1.531, O11 1.208
O11: C10 1.208

C6 [C@H]: H20, C7, C10 anticlockwise seen from C5

| atom | x (Å) | y (Å) | z (Å) |
| --- | --- | --- | --- |
| C1 | 0.214 | -0.616 | 3.728 |
| S2 | 0.659 | 0.824 | 2.744 |
| C3 | -0.609 | 0.732 | 1.443 |
| C4 | -0.400 | 1.897 | 0.478 |
| C5 | 0.755 | 1.433 | -0.424 |
| C6 | 0.496 | -0.063 | -0.638 |
| C7 | -0.346 | -0.334 | -1.863 |
| C8 | 0.340 | -0.616 | -3.170 |
| C9 | -0.383 | -1.716 | -2.438 |
| C10 | -0.283 | -0.495 | 0.607 |
| O11 | -0.605 | -1.628 | 0.876 |
| H12 | -0.788 | -0.502 | 4.137 |
| H13 | 0.932 | -0.662 | 4.543 |
| H14 | 0.269 | -1.524 | 3.134 |
| H15 | -1.594 | 0.673 | 1.900 |
| H16 | -1.308 | 2.032 | -0.112 |
| H17 | -0.193 | 2.834 | 0.991 |
| H18 | 1.704 | 1.584 | 0.090 |
| H19 | 0.789 | 1.976 | -1.366 |
| H20 | 1.412 | -0.651 | -0.707 |
| H21 | -1.267 | 0.234 | -1.920 |
| H22 | 1.420 | -0.635 | -3.168 |
| H23 | -0.107 | -0.230 | -4.073 |
| H24 | -1.315 | -2.071 | -2.850 |
| H25 | 0.209 | -2.468 | -1.940 |